One bond to hydrogen stretched or pressed: computed positions (Å) and forces (kcal/mol/Å, ±0.2); atoms in the order of the SMILES, hydrogens last

molecule                  bond    relaxed length (Å)  length (Å)  force on H, away from its neighbour (kcal/mol/Å)  energy above the relaxed shape (kcal/mol)
COC(O)(Cc1ccc(C#N)cc1)OC  C7–H22  1.082               0.952       153.3                                             8.7

# COC(O)(Cc1ccc(C#N)cc1)OC

{"atoms": ["C", "O", "C", "O", "C", "C", "C", "C", "C", "C", "N", "C", "C", "O", "C", "H", "H", "H", "H", "H", "H", "H", "H", "H", "H", "H", "H", "H"],
 "positions": [[-0.512, 2.255, 1.094], [0.18, 1.056, 1.401], [1.27, 0.757, 0.567], [1.857, -0.362, 1.147], [0.883, 0.442, -0.878], [-0.189, -0.602, -0.998], [-1.486, -0.248, -1.374], [-2.487, -1.202, -1.485], [-2.195, -2.539, -1.218], [-3.223, -3.533, -1.332], [-4.054, -4.334, -1.425], [-0.9, -2.911, -0.85], [0.09, -1.947, -0.744], [2.161, 1.823, 0.48], [2.794, 2.167, 1.705], [-1.008, 2.192, 0.126], [0.161, 3.111, 1.098], [-1.263, 2.374, 1.869], [1.451, -0.468, 2.012], [1.8, 0.111, -1.364], [0.577, 1.368, -1.361], [-1.688, 0.661, -1.57], [-3.487, -0.92, -1.779], [-0.679, -3.949, -0.654], [1.091, -2.234, -0.459], [2.059, 2.38, 2.483], [3.374, 3.059, 1.502], [3.452, 1.366, 2.037]],
 "forces": [[0.2, 0.1, 1.0], [0.3, -0.2, -0.2], [-0.2, 0.4, 0.0], [0.0, 0.1, 0.2], [0.4, 0.0, 0.0], [-1.7, -3.1, 0.3], [32.6, -141.2, 30.4], [1.5, -3.0, 0.7], [-0.2, 0.5, 0.0], [-0.4, -0.7, -0.1], [0.3, 0.3, 0.1], [-0.9, 0.4, -0.3], [1.6, 0.0, 0.1], [-0.1, -0.1, -0.3], [-0.7, -0.5, 0.6], [-0.3, 0.0, -0.6], [-0.2, -0.1, -0.2], [0.2, -0.1, -0.3], [0.1, -0.1, -0.1], [-0.3, 0.2, 0.1], [0.1, 0.3, -0.1], [-32.3, 146.6, -31.2], [-0.2, 0.2, -0.1], [0.1, -0.4, 0.1], [-0.4, -0.1, 0.0], [0.2, -0.1, -0.2], [0.4, 0.3, -0.2], [0.0, 0.2, 0.0]]}